## Computed isomers (isolated molecules, 298.15 K, ±0.3 kcal/mol)

### C7H14F2Si

isomer	enthalpy above the lowest of these (kcal/mol)
C[Si](C)(C)[C@@H]1C[C@H]1C(F)F	0.0
C[Si](C)(C)[C@@H]1C[C@@H]1C(F)F	1.7

### C16H18N6OS

isomer	enthalpy above the lowest of these (kcal/mol)
CC(C)(C)c1ncnnc1CSc1c[nH]cc1/N=C\c1ccno1	3.1
CC(C)(C)c1ncnnc1CSc1c[nH]cc1/N=C/c1ccno1	0.0